# Enthalpies of isomers (computed, isolated molecules, 298.15 K)

## C4H6N2O (±1.4 kJ/mol)

| isomer | ΔH relative to the lowest isomer listed (kJ/mol) |
| --- | --- |
| C[C@@H](C#N)C(N)=O | 0.0 |
| Cc1[nH]cnc1O | 32.7 |
| Cn1ccc(O)n1 | 99.8 |
| CO[N@@]1C[C@@H]1C#N | 361.0 |

## C8H12F3NO (±1 kJ/mol)

| isomer | ΔH relative to the lowest isomer listed (kJ/mol) |
| --- | --- |
| NC(=O)[C@@H]1CCC[C@H](C(F)(F)F)C1 | 0.0 |
| NC(=O)[C@@H]1CCC[C@@H](C(F)(F)F)C1 | 1.5 |

## C13H13N (±3 kJ/mol)

| isomer | ΔH relative to the lowest isomer listed (kJ/mol) |
| --- | --- |
| Cc1ccc(-c2cccnc2C)cc1 | 0.0 |
| CNc1cccc(-c2ccccc2)c1 | 17.2 |
| c1ccc(CNc2ccccc2)cc1 | 29.8 |
| C=Cc1ccc(-c2ccc(C)cc2)[nH]1 | 49.7 |
| C=C(C)c1ccc(-c2ccccc2)[nH]1 | 52.3 |
| C=Cc1ccc(Cc2ccccc2)[nH]1 | 68.0 |
| C=CCc1ccc(-c2ccccc2)[nH]1 | 72.3 |
| C=C(C)c1cccc(/C=C/CC#N)c1 | 122.5 |
| C=CCc1cccc(/C=C/CC#N)c1 | 139.6 |
| N#CC/C=C/c1cccc(C2CC2)c1 | 161.4 |
| N#Cc1cccc(/C=C/CC2CC2)c1 | 163.5 |
| N#CCc1cccc(/C=C\C2CC2)c1 | 168.4 |

## C8H12N2O3 (±2 kJ/mol)

| isomer | ΔH relative to the lowest isomer listed (kJ/mol) |
| --- | --- |
| CC(=O)CC[C@@](N)(C#N)CC(=O)O | 0.0 |
| CC(=O)Nc1oc(O)cc1N(C)C | 109.3 |

## C9H10N2O (±2 kJ/mol)

| isomer | ΔH relative to the lowest isomer listed (kJ/mol) |
| --- | --- |
| NC(=O)c1ccc(C2CC2)cn1 | 0.0 |
| O=C(NC1CC1)c1ccccn1 | 34.9 |

## C5H9P (±0.7 kJ/mol)

| isomer | ΔH relative to the lowest isomer listed (kJ/mol) |
| --- | --- |
| C=CC/C=C/P | 0.0 |
| C=CC/C=C\P | 5.3 |

## C13H23N (±1 kJ/mol)

| isomer | ΔH relative to the lowest isomer listed (kJ/mol) |
| --- | --- |
| C=C[C@@H]1CCC[C@@H]2CCCC[C@H]2CN1 | 0.0 |
| C=C[C@@H]1CCC[C@H]2CCCC[C@@H]2CN1 | 4.7 |
| C=C[C@@H]1CCC[C@@H]2CCCC[C@@H]2CN1 | 9.7 |
| C=C[C@@H]1CCC[C@H]2CCCC[C@H]2CN1 | 15.9 |

## C4H6FNO2S (±1.7 kJ/mol)

| isomer | ΔH relative to the lowest isomer listed (kJ/mol) |
| --- | --- |
| C[S@@](=O)CC(=O)/N=C/F | 0.0 |
| C[S@@](=O)/C=N\C(=O)CF | 53.4 |